## Enthalpies of homolysis (calculated, gas phase, 298.15 K, ±2 kJ/mol)

### NCC(=O)C=CCCO

bond: radicals formed | enthalpy of homolysis (kJ/mol)
C-N: [NH2] + [CH2]C(=O)C=CCCO | 335.8
C-C: [CH2]N + O=[C]C=CCCO | 322.4
C-C: NC[C]=O + [CH]=CCCO | 402.3
C-C: [CH]=CC(=O)CN + [CH2]CO | 426.6
C-C: [CH2]C=CC(=O)CN + [CH2]O | 292.6
C-O: [CH2]CC=CC(=O)CN + [OH] | 398.5
N-H: [NH]CC(=O)C=CCCO + [H] | 420.8
C-H: N[CH]C(=O)C=CCCO + [H] | 317.8
C-H: NCC(=O)[C]=CCCO + [H] | 455.6
C-H: NCC(=O)C=[C]CCO + [H] | 445.5
C-H: NCC(=O)C=C[CH]CO + [H] | 357.2
C-H: NCC(=O)C=CC[CH]O + [H] | 386.9
O-H: NCC(=O)C=CCC[O] + [H] | 444.0

### NCC(=O)C=CCS

C-N: [NH2] + [CH2]C(=O)C=CCS | 338.1
C-C: [CH2]N + O=[C]C=CCS | 321.5
C-C: NC[C]=O + [CH]=CCS | 402.2
C-C: [CH]=CC(=O)CN + [CH2]S | 396.6
C-S: [CH2]C=CC(=O)CN + [SH] | 239.3
N-H: [NH]CC(=O)C=CCS + [H] | 419.4
C-H: N[CH]C(=O)C=CCS + [H] | 315.4
C-H: NCC(=O)[C]=CCS + [H] | 459.3
C-H: NCC(=O)C=[C]CS + [H] | 451.0
C-H: NCC(=O)C=C[CH]S + [H] | 330.0
S-H: NCC(=O)C=CC[S] + [H] | 367.4

### NCC(=O)C=CC[N+](=O)[O-]

C-N: [NH2] + [CH2]C(=O)C=CC[N+](=O)[O-] | 335.4
C-C: [CH2]N + O=[C]C=CC[N+](=O)[O-] | 327.4
C-C: NC[C]=O + [CH]=CC[N+](=O)[O-] | 400.1
C-C: [CH]=CC(=O)CN + [CH2][N+](=O)[O-] | 416.3
N-H: [NH]CC(=O)C=CC[N+](=O)[O-] + [H] | 421.5
C-H: N[CH]C(=O)C=CC[N+](=O)[O-] + [H] | 307.4
C-H: NCC(=O)[C]=CC[N+](=O)[O-] + [H] | 465.9
C-H: NCC(=O)C=[C]C[N+](=O)[O-] + [H] | 459.3
C-H: NCC(=O)C=C[CH][N+](=O)[O-] + [H] | 347.3
C-N: [CH2]C=CC(=O)CN + O=[N+][O-] | 175.1

### NCC(=O)C=CCc1ccccc1

C-N: [NH2] + [CH2]C(=O)C=CCc1ccccc1 | 336.4
C-C: [CH2]N + O=[C]C=CCc1ccccc1 | 321.8
C-C: NC[C]=O + [CH]=CCc1ccccc1 | 406.6
C-C: [CH]=CC(=O)CN + [CH2]c1ccccc1 | 374.7
C-C: [CH2]C=CC(=O)CN + [c]1ccccc1 | 359.4
N-H: [NH]CC(=O)C=CCc1ccccc1 + [H] | 419.0
C-H: N[CH]C(=O)C=CCc1ccccc1 + [H] | 313.8
C-H: NCC(=O)[C]=CCc1ccccc1 + [H] | 458.8
C-H: NCC(=O)C=[C]Cc1ccccc1 + [H] | 450.2
C-H: NCC(=O)C=C[CH]c1ccccc1 + [H] | 332.9
C-H: NCC(=O)C=CCc1[c]cccc1 + [H] | 471.7
C-H: NCC(=O)C=CCc1c[c]ccc1 + [H] | 471.3
C-H: NCC(=O)C=CCc1cc[c]cc1 + [H] | 472.6

### NCC=CC(=O)CC(=O)O

C-N: [NH2] + [CH2]C=CC(=O)CC(=O)O | 290.0
C-C: [CH2]N + [CH]=CC(=O)CC(=O)O | 400.4
C-C: [CH]=CCN + O=[C]CC(=O)O | 414.9
C-C: NCC=C[C]=O + [CH2]C(=O)O | 328.6
C-C: [CH2]C(=O)C=CCN + O=[C]O | 359.2
C-O: NCC=CC(=O)C[C]=O + [OH] | 461.6
N-H: [NH]CC=CC(=O)CC(=O)O + [H] | 422.2
C-H: N[CH]C=CC(=O)CC(=O)O + [H] | 295.3
C-H: NC[C]=CC(=O)CC(=O)O + [H] | 457.8
C-H: NCC=[C]C(=O)CC(=O)O + [H] | 461.8
C-H: NCC=CC(=O)[CH]C(=O)O + [H] | 379.9
O-H: NCC=CC(=O)CC([O])=O + [H] | 464.6

### NCC=CC(=O)CC(F)(F)F

C-N: [NH2] + [CH2]C=CC(=O)CC(F)(F)F | 285.2
C-C: [CH2]N + [CH]=CC(=O)CC(F)(F)F | 396.9
C-C: [CH]=CCN + O=[C]CC(F)(F)F | 409.3
C-C: NCC=C[C]=O + [CH2]C(F)(F)F | 347.3
C-C: [CH2]C(=O)C=CCN + F[C](F)F | 384.6
C-F: NCC=CC(=O)C[C](F)F + [F] | 529.7
N-H: [NH]CC=CC(=O)CC(F)(F)F + [H] | 420.5
C-H: N[CH]C=CC(=O)CC(F)(F)F + [H] | 298.6
C-H: NC[C]=CC(=O)CC(F)(F)F + [H] | 455.8
C-H: NCC=[C]C(=O)CC(F)(F)F + [H] | 452.7
C-H: NCC=CC(=O)[CH]C(F)(F)F + [H] | 409.1

### NCC=CC(=O)CCN

C-N: [NH2] + [CH2]C=CC(=O)CCN | 288.1
C-C: [CH2]N + [CH]=CC(=O)CCN | 393.5
C-C: [CH]=CCN + NCC[C]=O | 407.3
C-C: NCC=C[C]=O + [CH2]CN | 355.5
C-C: [CH2]C(=O)C=CCN + [CH2]N | 325.8
C-N: [CH2]CC(=O)C=CCN + [NH2] | 362.8
N-H: [NH]CC=CC(=O)CCN + [H] | 425.2
C-H: N[CH]C=CC(=O)CCN + [H] | 303.2
C-H: NC[C]=CC(=O)CCN + [H] | 448.8
C-H: NCC=[C]C(=O)CCN + [H] | 458.7
C-H: NC[CH]C(=O)C=CCN + [H] | 393.0
C-H: N[CH]CC(=O)C=CCN + [H] | 385.0
N-H: [NH]CCC(=O)C=CCN + [H] | 423.2

### NCC=CC(=O)CF

C-N: [NH2] + [CH2]C=CC(=O)CF | 282.4
C-C: [CH2]N + [CH]=CC(=O)CF | 399.9
C-C: [CH]=CCN + O=[C]CF | 410.5
C-C: NCC=C[C]=O + [CH2]F | 344.4
C-F: [CH2]C(=O)C=CCN + [F] | 434.1
N-H: [NH]CC=CC(=O)CF + [H] | 420.0
C-H: N[CH]C=CC(=O)CF + [H] | 296.1
C-H: NC[C]=CC(=O)CF + [H] | 451.4
C-H: NCC=[C]C(=O)CF + [H] | 456.1
C-H: NCC=CC(=O)[CH]F + [H] | 378.0